Reaction enthalpies from bond strengths (computed, isolated molecules, 298.15 K, bond dissociation enthalpies in kcal/mol, from a machine-learned potential, ±0.4 kcal/mol)

Fc1nnn[nH]1 + [H][H] -> F + c1nnn[nH]1; broken F-C in Fc1nnn[nH]1 128.8, H-H in [H][H] 104.1; formed F-H in F 136.3, C-H in c1nnn[nH]1 121.2; ΔH 232.9 - 257.5 = -24.6 kcal/mol

CC(C)CCCCF + O -> CC(C)O + CCCCF; broken C-C in CC(C)CCCCF 87.2, O-H in O 118.6; formed C-O in CC(C)O 95.4, C-H in CCCCF 101.5; ΔH 205.8 - 196.9 = 8.9 kcal/mol